Enthalpies of isomers, computed (isolated molecules, 298.15 K)

C12H10F3N5O2S (±0.014 eV)

isomer: enthalpy above the lowest of these (eV)
C#Cc1cc([C@H](N)C(F)(F)F)c([C@@H](SC)C(=O)c2nnon2)[nH]1: 0.000
C#Cc1cc([C@H](N)C(F)(F)F)c([C@H](SC)C(=O)c2nnon2)[nH]1: 0.044

C16H24N4O2S (±0.014 eV)

N#C[C@]12CNC[C@@H](NC(=O)N3CC[C@H]4CCOC[C@H]43)[C@@H]1CCS2: 0.000
N#C[C@]12CNC[C@@H](NC(=O)N3CC[C@H]4CCOC[C@H]43)[C@H]1CCS2: 0.000
N#C[C@]12CNC[C@@H](NC(=O)N3CC[C@H]4CCOC[C@@H]43)[C@H]1CCS2: 0.006
N#C[C@]12CNC[C@H](NC(=O)N3CC[C@@H]4CCOC[C@H]43)[C@@H]1CCS2: 0.078

C11H18N2 (±0.02 eV)

CC(C)(C)c1cccc(NCN)c1: 0.000
Cc1ccc(CC(CN)CN)cc1: 0.131
c1c[nH]c(CCC[C@H]2CCCN2)c1: 0.401
CN(C)CCCc1ccc(N)cc1: 0.407
CC(C)(C)Cc1ccc(NN)cc1: 0.724

C7H10N4O3 (±0.03 eV)

CN(CC(N)=O)c1cc(C(=O)O)n[nH]1: 0.000
CNc1nc(NO)cn1/C=C/C(=O)O: 1.970
CC(=O)n1nc(C)nc1/C=N/OCO: 2.074
CC(=O)N[C@H](N)c1ccc([N+](=O)[O-])[nH]1: 2.457
CCOc1c([N+](=O)[O-])cnnc1NC: 4.665

C15H25NO4S (±0.013 eV)

CC(=O)N[C@]12CCCC[C@H]3CS[C@@H](O)CO[C@@]31OCCC2: 0.000
CC(=O)N[C@]12CCCC[C@H]3CS[C@@H](O)CO[C@]31OCCC2: 0.021
CC(=O)N[C@]12CCCC[C@@H]3CS[C@@H](O)CO[C@]31OCCC2: 0.279
CC(=O)N[C@]12CCCC[C@@H]3CS[C@H](O)CO[C@]31OCCC2: 0.349

C12H21F2NO2 (±0.012 eV)

CO[C@]12CCC[C@H](O)[C@@]1(C(F)F)CCC[C@@H]2N: 0.000
CO[C@]12CCC[C@H](O)[C@]1(C(F)F)CCC[C@@H]2N: 0.061
CO[C@]12CCC[C@@H](O)[C@]1(C(F)F)CCC[C@@H]2N: 0.072
CO[C@]12CCC[C@H](O)[C@@]1(C(F)F)CCC[C@H]2N: 0.124